Molecules relaxed and distorted, calculated positions (Å). Atoms in the order of the SMILES, hydrogens last

**CCC/C(=N\Cc1ccccc1)OC**

2.55 eV higher:
C1: at (2.44, 1.59, 0.97)
C2: at (1.06, 1.37, 0.74)
C3: at (0.35, 0.34, 1.74)
C4: at (-1.13, 0.11, 1.55)
N5: at (-1.67, -0.72, 0.92)
C6: at (-1.02, -1.86, 0.32)
C7: at (-0.23, -1.39, -0.95)
C8: at (-0.94, -0.58, -1.93)
C9: at (-0.25, -0.28, -3.01)
C10: at (1.22, -0.55, -3.21)
C11: at (1.78, -1.27, -2.26)
C12: at (1.08, -1.70, -1.10)
O13: at (-1.74, 1.23, 2.08)
C14: at (-3.11, 1.19, 1.96)
H15: at (2.98, 0.60, 0.65)
H16: at (2.84, 2.30, 0.20)
H17: at (2.73, 1.88, 1.96)
H18: at (0.43, 2.40, 0.94)
H19: at (0.73, 1.09, -0.32)
H20: at (0.64, 0.60, 2.73)
H21: at (0.92, -0.57, 1.49)
H22: at (-0.29, -2.26, 1.08)
H23: at (-1.71, -2.62, 0.08)
H24: at (-1.87, -0.49, -1.75)
H25: at (-0.76, 0.32, -3.77)
H26: at (1.70, -0.23, -4.15)
H27: at (2.79, -1.52, -2.37)
H28: at (1.61, -2.37, -0.40)
H29: at (-3.63, 2.03, 2.48)
H30: at (-3.57, 0.23, 2.43)
H31: at (-3.48, 1.13, 0.98)

Relaxed:
C1: at (2.47, 1.53, 0.91)
C2: at (0.97, 1.39, 0.76)
C3: at (0.40, 0.33, 1.70)
C4: at (-1.08, 0.16, 1.53)
N5: at (-1.73, -0.75, 0.93)
C6: at (-0.98, -1.84, 0.31)
C7: at (-0.25, -1.41, -0.94)
C8: at (-0.90, -0.65, -1.91)
C9: at (-0.22, -0.22, -3.05)
C10: at (1.13, -0.54, -3.22)
C11: at (1.78, -1.30, -2.26)
C12: at (1.09, -1.73, -1.13)
O13: at (-1.73, 1.19, 2.11)
C14: at (-3.15, 1.17, 1.98)
H15: at (2.97, 0.58, 0.68)
H16: at (2.87, 2.29, 0.24)
H17: at (2.74, 1.80, 1.93)
H18: at (0.48, 2.34, 0.97)
H19: at (0.72, 1.12, -0.27)
H20: at (0.59, 0.62, 2.74)
H21: at (0.91, -0.62, 1.53)
H22: at (-0.27, -2.30, 1.00)
H23: at (-1.71, -2.61, 0.05)
H24: at (-1.94, -0.39, -1.77)
H25: at (-0.73, 0.37, -3.79)
H26: at (1.66, -0.20, -4.10)
H27: at (2.82, -1.55, -2.38)
H28: at (1.61, -2.31, -0.37)
H29: at (-3.50, 2.06, 2.49)
H30: at (-3.57, 0.28, 2.43)
H31: at (-3.44, 1.19, 0.93)

**CC(=O)C[C@H]1CC[C@@H](C(C)(C)C)C1=O**

3.21 eV higher:
C1: at (3.21, 0.66, -3.43)
C2: at (2.70, 1.21, -2.13)
O3: at (2.99, 2.46, -1.77)
C4: at (1.86, 0.38, -1.17)
C5: at (1.30, 1.14, 0.06)
C6: at (0.17, 1.98, -0.32)
C7: at (-1.01, 1.15, -0.15)
C8: at (-0.61, 0.24, 1.07)
C9: at (-1.53, -1.01, 1.24)
C10: at (-1.34, -1.52, 2.71)
C11: at (-1.29, -2.08, 0.29)
C12: at (-3.02, -0.60, 1.25)
C13: at (0.80, 0.04, 1.03)
O14: at (1.41, -0.89, 1.52)
H15: at (3.89, 1.28, -3.81)
H16: at (3.59, -0.33, -3.30)
H17: at (2.27, 0.48, -4.05)
H18: at (2.51, -0.50, -0.87)
H19: at (1.07, -0.10, -1.76)
H20: at (2.27, 1.56, 0.58)
H21: at (0.16, 2.74, 0.45)
H22: at (0.25, 2.42, -1.23)
H23: at (-2.08, 1.71, 0.08)
H24: at (-1.26, 0.48, -1.04)
H25: at (-0.85, 0.90, 2.02)
H26: at (-1.92, -2.51, 2.82)
H27: at (-0.26, -1.89, 2.82)
H28: at (-1.51, -0.90, 3.54)
H29: at (-1.46, -1.66, -0.75)
H30: at (-0.22, -2.42, 0.33)
H31: at (-1.90, -2.97, 0.34)
H32: at (-3.34, -0.30, 0.26)
H33: at (-3.67, -1.61, 1.51)
H34: at (-3.35, 0.08, 1.84)

Relaxed:
C1: at (3.17, 0.66, -3.41)
C2: at (2.71, 1.26, -2.11)
O3: at (2.98, 2.40, -1.80)
C4: at (1.91, 0.36, -1.20)
C5: at (1.36, 1.07, 0.03)
C6: at (0.19, 2.01, -0.27)
C7: at (-1.05, 1.13, -0.10)
C8: at (-0.73, 0.25, 1.12)
C9: at (-1.58, -1.01, 1.32)
C10: at (-1.32, -1.59, 2.72)
C11: at (-1.26, -2.08, 0.27)
C12: at (-3.06, -0.64, 1.22)
C13: at (0.78, 0.03, 0.98)
O14: at (1.44, -0.84, 1.51)
H15: at (3.86, 1.33, -3.91)
H16: at (3.64, -0.31, -3.24)
H17: at (2.30, 0.49, -4.05)
H18: at (2.55, -0.47, -0.89)
H19: at (1.10, -0.09, -1.79)
H20: at (2.19, 1.58, 0.52)
H21: at (0.17, 2.82, 0.46)
H22: at (0.26, 2.46, -1.26)
H23: at (-1.96, 1.71, 0.03)
H24: at (-1.19, 0.50, -0.98)
H25: at (-0.84, 0.88, 2.01)
H26: at (-1.93, -2.48, 2.87)
H27: at (-0.27, -1.86, 2.84)
H28: at (-1.58, -0.86, 3.49)
H29: at (-1.42, -1.70, -0.74)
H30: at (-0.23, -2.42, 0.35)
H31: at (-1.91, -2.94, 0.41)
H32: at (-3.32, -0.30, 0.22)
H33: at (-3.68, -1.50, 1.45)
H34: at (-3.31, 0.16, 1.93)

**CSC(=S)CCO**

1.02 eV higher:
C1: at (-1.58, 0.67, -2.47)
S2: at (-0.30, -0.35, -1.90)
C3: at (-0.12, 0.16, -0.18)
S4: at (-0.97, 1.23, 0.48)
C5: at (1.00, -0.51, 0.48)
C6: at (0.90, -0.77, 1.98)
O7: at (1.22, 0.51, 2.62)
H8: at (-1.78, 0.40, -3.51)
H9: at (-1.28, 1.71, -2.43)
H10: at (-2.46, 0.41, -1.88)
H11: at (1.18, -1.60, 0.00)
H12: at (1.94, -0.08, 0.22)
H13: at (1.67, -1.44, 2.22)
H14: at (-0.04, -1.07, 2.18)
H15: at (0.55, 1.15, 2.28)

Relaxed:
C1: at (-1.62, 0.64, -2.47)
S2: at (-0.31, -0.43, -1.87)
C3: at (-0.08, 0.12, -0.25)
S4: at (-0.97, 1.28, 0.48)
C5: at (1.06, -0.62, 0.41)
C6: at (0.94, -0.76, 1.93)
O7: at (1.25, 0.44, 2.61)
H8: at (-1.80, 0.34, -3.50)
H9: at (-1.30, 1.68, -2.43)
H10: at (-2.51, 0.52, -1.87)
H11: at (1.16, -1.61, -0.04)
H12: at (1.98, -0.07, 0.19)
H13: at (1.67, -1.50, 2.27)
H14: at (-0.06, -1.12, 2.18)
H15: at (0.58, 1.08, 2.35)

**CCC[C@](O)(C#N)COC**

Relaxed:
C1: at (-0.04, -0.72, 3.51)
C2: at (-0.75, -0.41, 2.20)
C3: at (0.25, -0.25, 1.06)
C4: at (-0.40, 0.08, -0.28)
O5: at (-1.11, 1.29, -0.13)
C6: at (-1.33, -1.01, -0.67)
N7: at (-2.03, -1.89, -0.96)
C8: at (0.65, 0.23, -1.37)
O9: at (-0.01, 0.71, -2.51)
C10: at (0.87, 0.91, -3.60)
H11: at (-0.76, -0.82, 4.33)
H12: at (0.53, -1.64, 3.45)
H13: at (0.65, 0.08, 3.78)
H14: at (-1.45, -1.21, 1.96)
H15: at (-1.33, 0.50, 2.29)
H16: at (0.83, -1.16, 0.94)
H17: at (0.94, 0.56, 1.29)
H18: at (-1.32, 1.59, -1.02)
H19: at (1.40, 0.96, -1.03)
H20: at (1.14, -0.73, -1.57)
H21: at (0.28, 1.30, -4.42)
H22: at (1.65, 1.63, -3.34)
H23: at (1.34, -0.03, -3.89)

0.29 eV higher:
C1: at (-0.04, -0.72, 3.51)
C2: at (-0.69, -0.50, 2.19)
C3: at (0.25, -0.25, 1.06)
C4: at (-0.40, 0.08, -0.28)
O5: at (-1.11, 1.29, -0.13)
C6: at (-1.33, -1.01, -0.67)
N7: at (-2.03, -1.89, -0.96)
C8: at (0.65, 0.23, -1.37)
O9: at (-0.01, 0.71, -2.51)
C10: at (0.87, 0.91, -3.60)
H11: at (-0.76, -0.82, 4.33)
H12: at (0.53, -1.64, 3.45)
H13: at (0.65, 0.08, 3.78)
H14: at (-1.45, -1.21, 1.96)
H15: at (-1.33, 0.50, 2.29)
H16: at (0.83, -1.16, 0.94)
H17: at (0.94, 0.56, 1.29)
H18: at (-1.32, 1.59, -1.02)
H19: at (1.40, 0.96, -1.03)
H20: at (1.14, -0.73, -1.57)
H21: at (0.28, 1.30, -4.42)
H22: at (1.65, 1.63, -3.34)
H23: at (1.34, -0.03, -3.89)

**C#C/C=C/C=C\C=C\CC#C**

4.32 eV higher:
C1: at (1.08, -4.44, -1.73)
C2: at (1.12, -3.70, -0.92)
C3: at (1.27, -2.89, 0.32)
C4: at (0.71, -1.77, 0.32)
C5: at (0.88, -0.87, 1.59)
C6: at (0.46, 0.35, 1.76)
C7: at (-0.26, 1.20, 0.73)
C8: at (-0.50, 2.42, 0.81)
C9: at (-1.23, 3.18, -0.25)
C10: at (-1.59, 2.57, -1.39)
C11: at (-1.73, 2.12, -2.47)
H12: at (1.20, -5.16, -2.71)
H13: at (1.74, -3.49, 1.26)
H14: at (0.32, -1.32, -0.58)
H15: at (1.26, -1.42, 2.33)
H16: at (0.48, 0.75, 2.73)
H17: at (-0.35, 0.50, -0.23)
H18: at (-0.55, 2.82, 1.84)
H19: at (-2.29, 3.48, 0.19)
H20: at (-0.84, 4.20, -0.15)
H21: at (-1.67, 1.76, -3.60)

Relaxed:
C1: at (1.20, -4.53, -1.81)
C2: at (1.23, -3.82, -0.83)
C3: at (1.27, -3.01, 0.33)
C4: at (0.80, -1.75, 0.38)
C5: at (0.86, -0.95, 1.58)
C6: at (0.40, 0.32, 1.71)
C7: at (-0.22, 1.11, 0.67)
C8: at (-0.65, 2.36, 0.88)
C9: at (-1.31, 3.24, -0.14)
C10: at (-1.47, 2.62, -1.46)
C11: at (-1.60, 2.10, -2.53)
H12: at (1.18, -5.15, -2.67)
H13: at (1.72, -3.45, 1.22)
H14: at (0.36, -1.33, -0.51)
H15: at (1.31, -1.42, 2.45)
H16: at (0.51, 0.80, 2.68)
H17: at (-0.36, 0.67, -0.31)
H18: at (-0.52, 2.81, 1.86)
H19: at (-2.29, 3.55, 0.23)
H20: at (-0.72, 4.16, -0.25)
H21: at (-1.71, 1.64, -3.48)

**C=C[C@H](CC#N)O/C=C/C=O**

1.33 eV higher:
C1: at (1.70, -1.63, 1.95)
C2: at (0.92, -0.55, 1.94)
C3: at (0.20, -0.04, 0.73)
C4: at (-1.32, 0.02, 0.97)
C5: at (-1.64, 1.00, 2.01)
N6: at (-1.86, 1.78, 2.83)
O7: at (0.48, -1.01, -0.12)
C8: at (0.28, -0.43, -1.60)
C9: at (-0.11, 0.79, -1.99)
C10: at (-0.20, 1.06, -3.42)
O11: at (-0.54, 2.12, -3.90)
H12: at (2.19, -1.94, 2.86)
H13: at (1.87, -2.22, 1.06)
H14: at (0.77, 0.03, 2.83)
H15: at (0.57, 0.96, 0.48)
H16: at (-1.67, -0.96, 1.28)
H17: at (-1.83, 0.29, 0.05)
H18: at (0.51, -1.19, -2.34)
H19: at (-0.36, 1.60, -1.32)
H20: at (0.08, 0.21, -4.08)

Relaxed:
C1: at (1.70, -1.63, 1.95)
C2: at (0.92, -0.55, 1.94)
C3: at (0.20, -0.04, 0.73)
C4: at (-1.32, 0.02, 0.97)
C5: at (-1.64, 1.00, 2.01)
N6: at (-1.86, 1.78, 2.83)
O7: at (0.45, -0.92, -0.36)
C8: at (0.28, -0.43, -1.60)
C9: at (-0.11, 0.79, -1.99)
C10: at (-0.20, 1.06, -3.42)
O11: at (-0.54, 2.12, -3.90)
H12: at (2.19, -1.94, 2.86)
H13: at (1.87, -2.22, 1.06)
H14: at (0.77, 0.03, 2.83)
H15: at (0.57, 0.96, 0.48)
H16: at (-1.67, -0.96, 1.28)
H17: at (-1.83, 0.29, 0.05)
H18: at (0.51, -1.19, -2.34)
H19: at (-0.36, 1.60, -1.32)
H20: at (0.08, 0.21, -4.08)